## Reaction thermochemistry (calculated, isolated molecules, 298.15 K, ±0.6 kcal/mol)

reaction	type	heat of reaction (kcal/mol)	Gibbs energy of reaction (kcal/mol)
CSc1nc(Br)ns1 + OO (hydrogen peroxide) -> CS(=O)c1nc(Br)ns1 + O (water)	oxidation of the sulfur atom with hydrogen peroxide	-45.3	-43.8
CSc1nc(Br)ns1 + ClCl (chlorine) -> ClCSc1nc(Br)ns1 + Cl (hydrogen chloride)	chlorination of a saturated carbon	-24.2	-23.3
CSc1nc(Br)ns1 + Cl (hydrogen chloride) -> CSc1nc(Cl)ns1 + Br (hydrogen bromide)	exchange of bromine for chlorine	0.7	0.7